Bond strengths (computed, gas phase, 298.15 K, from a machine-learned potential, ±2 kJ/mol):

O=C(NC[N+](=O)[O-])OCBr:

{"bond": "N-H", "radicals_formed": "O=C([N]C[N+](=O)[O-])OCBr + [H]", "bond_dissociation_enthalpy_kj_per_mol": 471.2}
{"bond": "C-N", "radicals_formed": "O=[C]OCBr + [NH]C[N+](=O)[O-]", "bond_dissociation_enthalpy_kj_per_mol": 427.9}
{"bond": "C-H", "radicals_formed": "O=C(NC[N+](=O)[O-])O[CH]Br + [H]", "bond_dissociation_enthalpy_kj_per_mol": 419.2}
{"bond": "C-O", "radicals_formed": "O=[C]NC[N+](=O)[O-] + [O]CBr", "bond_dissociation_enthalpy_kj_per_mol": 412.2}
{"bond": "C-N", "radicals_formed": "[NH]C(=O)OCBr + [CH2][N+](=O)[O-]", "bond_dissociation_enthalpy_kj_per_mol": 411.2}
{"bond": "C-H", "radicals_formed": "O=C(N[CH][N+](=O)[O-])OCBr + [H]", "bond_dissociation_enthalpy_kj_per_mol": 379.8}
{"bond": "C-O", "radicals_formed": "[O]C(=O)NC[N+](=O)[O-] + [CH2]Br", "bond_dissociation_enthalpy_kj_per_mol": 373.4}
{"bond": "C-Br", "radicals_formed": "[CH2]OC(=O)NC[N+](=O)[O-] + [Br]", "bond_dissociation_enthalpy_kj_per_mol": 286.1}
{"bond": "C-N", "radicals_formed": "[CH2]NC(=O)OCBr + O=[N+][O-]", "bond_dissociation_enthalpy_kj_per_mol": 232.0}

COc1ccc(C(=N)CCCO)cc1:

{"bond": "C-H", "radicals_formed": "COc1[c]cc(C(=N)CCCO)cc1 + [H]", "bond_dissociation_enthalpy_kj_per_mol": 471.6}
{"bond": "C-H", "radicals_formed": "COc1c[c]c(C(=N)CCCO)cc1 + [H]", "bond_dissociation_enthalpy_kj_per_mol": 466.5}
{"bond": "O-H", "radicals_formed": "COc1ccc(C(=N)CCC[O])cc1 + [H]", "bond_dissociation_enthalpy_kj_per_mol": 448.2}
{"bond": "C-C", "radicals_formed": "COc1cc[c]cc1 + N=[C]CCCO", "bond_dissociation_enthalpy_kj_per_mol": 437.7}
{"bond": "C-O", "radicals_formed": "C[O] + N=C(CCCO)c1cc[c]cc1", "bond_dissociation_enthalpy_kj_per_mol": 429.8}
{"bond": "C-H", "radicals_formed": "COc1ccc(C(=N)C[CH]CO)cc1 + [H]", "bond_dissociation_enthalpy_kj_per_mol": 415.5}
{"bond": "C-H", "radicals_formed": "[CH2]Oc1ccc(C(=N)CCCO)cc1 + [H]", "bond_dissociation_enthalpy_kj_per_mol": 410.3}
{"bond": "C-O", "radicals_formed": "[CH2]CCC(=N)c1ccc(OC)cc1 + [OH]", "bond_dissociation_enthalpy_kj_per_mol": 402.8}
{"bond": "C-H", "radicals_formed": "COc1ccc(C(=N)CC[CH]O)cc1 + [H]", "bond_dissociation_enthalpy_kj_per_mol": 386.4}
{"bond": "N-H", "radicals_formed": "COc1ccc(C(=[N])CCCO)cc1 + [H]", "bond_dissociation_enthalpy_kj_per_mol": 383.6}
{"bond": "C-C", "radicals_formed": "COc1ccc([C]=N)cc1 + [CH2]CCO", "bond_dissociation_enthalpy_kj_per_mol": 374.7}
{"bond": "C-H", "radicals_formed": "COc1ccc(C(=N)[CH]CCO)cc1 + [H]", "bond_dissociation_enthalpy_kj_per_mol": 372.8}
{"bond": "C-C", "radicals_formed": "[CH2]CC(=N)c1ccc(OC)cc1 + [CH2]O", "bond_dissociation_enthalpy_kj_per_mol": 372.1}
{"bond": "C-C", "radicals_formed": "[CH2]C(=N)c1ccc(OC)cc1 + [CH2]CO", "bond_dissociation_enthalpy_kj_per_mol": 346.4}
{"bond": "C-O", "radicals_formed": "[CH3] + N=C(CCCO)c1ccc([O])cc1", "bond_dissociation_enthalpy_kj_per_mol": 272.2}

ClC1NC(Cl)C(Cl)S1:

{"bond": "N-H", "radicals_formed": "ClC1[N]C(Cl)C(Cl)S1 + [H]", "bond_dissociation_enthalpy_kj_per_mol": 415.2}
{"bond": "C-H", "radicals_formed": "Cl[C]1NC(Cl)SC1Cl + [H]", "bond_dissociation_enthalpy_kj_per_mol": 380.2}
{"bond": "C-H", "radicals_formed": "Cl[C]1SC(Cl)NC1Cl + [H]", "bond_dissociation_enthalpy_kj_per_mol": 379.1}
{"bond": "C-H", "radicals_formed": "Cl[C]1NC(Cl)C(Cl)S1 + [H]", "bond_dissociation_enthalpy_kj_per_mol": 368.6}
{"bond": "C-Cl", "radicals_formed": "ClC1[CH]NC(Cl)S1 + [Cl]", "bond_dissociation_enthalpy_kj_per_mol": 309.3}
{"bond": "C-Cl", "radicals_formed": "ClC1[CH]SC(Cl)N1 + [Cl]", "bond_dissociation_enthalpy_kj_per_mol": 300.7}
{"bond": "C-Cl", "radicals_formed": "[Cl] + ClC1N[CH]SC1Cl", "bond_dissociation_enthalpy_kj_per_mol": 298.9}

CSCCC(Br)Cc1ccccc1:

{"bond": "C-H", "radicals_formed": "CSCCC(Br)Cc1cc[c]cc1 + [H]", "bond_dissociation_enthalpy_kj_per_mol": 472.9}
{"bond": "C-H", "radicals_formed": "CSCCC(Br)Cc1c[c]ccc1 + [H]", "bond_dissociation_enthalpy_kj_per_mol": 471.4}
{"bond": "C-H", "radicals_formed": "CSCCC(Br)Cc1[c]cccc1 + [H]", "bond_dissociation_enthalpy_kj_per_mol": 470.3}
{"bond": "C-C", "radicals_formed": "[CH2]C(Br)CCSC + [c]1ccccc1", "bond_dissociation_enthalpy_kj_per_mol": 424.4}
{"bond": "C-H", "radicals_formed": "CSCC[C](Br)Cc1ccccc1 + [H]", "bond_dissociation_enthalpy_kj_per_mol": 404.2}
{"bond": "C-H", "radicals_formed": "CSC[CH]C(Br)Cc1ccccc1 + [H]", "bond_dissociation_enthalpy_kj_per_mol": 391.7}
{"bond": "C-H", "radicals_formed": "[CH2]SCCC(Br)Cc1ccccc1 + [H]", "bond_dissociation_enthalpy_kj_per_mol": 388.9}
{"bond": "C-H", "radicals_formed": "CS[CH]CC(Br)Cc1ccccc1 + [H]", "bond_dissociation_enthalpy_kj_per_mol": 387.4}
{"bond": "C-C", "radicals_formed": "[CH2]CSC + Br[CH]Cc1ccccc1", "bond_dissociation_enthalpy_kj_per_mol": 372.7}
{"bond": "C-H", "radicals_formed": "CSCCC(Br)[CH]c1ccccc1 + [H]", "bond_dissociation_enthalpy_kj_per_mol": 363.7}
{"bond": "C-C", "radicals_formed": "[CH2]SC + [CH2]C(Br)Cc1ccccc1", "bond_dissociation_enthalpy_kj_per_mol": 336.3}
{"bond": "C-C", "radicals_formed": "CSCC[CH]Br + [CH2]c1ccccc1", "bond_dissociation_enthalpy_kj_per_mol": 324.7}
{"bond": "C-S", "radicals_formed": "[CH3] + [S]CCC(Br)Cc1ccccc1", "bond_dissociation_enthalpy_kj_per_mol": 306.2}
{"bond": "C-S", "radicals_formed": "C[S] + [CH2]CC(Br)Cc1ccccc1", "bond_dissociation_enthalpy_kj_per_mol": 305.2}
{"bond": "C-Br", "radicals_formed": "CSCC[CH]Cc1ccccc1 + [Br]", "bond_dissociation_enthalpy_kj_per_mol": 294.9}